Bond lengths and angles of Nc1ccc(/C(CB(O)O)=N\O)cc1 (calculated, isolated molecules, atoms numbered as in the SMILES, hydrogens last):

| bond | length (Å) |
| --- | --- |
| N1-C2 | 1.391 |
| C2:C3 | 1.397 |
| C3:C4 | 1.385 |
| C4:C5 | 1.399 |
| C5-C6 | 1.478 |
| C6-C7 | 1.508 |
| C7-B8 | 1.587 |
| B8-O9 | 1.365 |
| B8-O10 | 1.354 |
| C6=N11 | 1.285 |
| N11-O12 | 1.403 |
| C5:C13 | 1.398 |
| C13:C14 | 1.385 |
| C14:C2 | 1.396 |
| N1-H15 | 1.006 |
| N1-H16 | 1.006 |
| C3-H17 | 1.082 |
| C4-H18 | 1.078 |
| C7-H19 | 1.092 |
| C7-H20 | 1.096 |
| O9-H21 | 0.960 |
| O10-H22 | 0.971 |
| O12-H23 | 0.960 |
| C13-H24 | 1.081 |
| C14-H25 | 1.082 |

| angle | value (degrees) |
| --- | --- |
| N1-C2-C3 | 120.7 |
| N1-C2-C14 | 120.7 |
| C3-C2-C14 | 118.5 |
| C2-C3-C4 | 120.8 |
| C3-C4-C5 | 121.0 |
| C4-C5-C6 | 122.9 |
| C4-C5-C13 | 117.8 |
| C6-C5-C13 | 119.3 |
| C5-C6-C7 | 118.2 |
| C5-C6-N11 | 126.1 |
| C7-C6-N11 | 115.7 |
| C6-C7-B8 | 119.2 |
| C7-B8-O9 | 115.8 |
| C7-B8-O10 | 124.7 |